# Calculated bond dissociation enthalpy by substituent (isolated molecules, 298.15 K, ±0.6 kcal/mol)

{"substituent": "aminomethyl", "molecule": "NCNC(=O)NCC(=O)O", "product": "NCN[C]=O + [NH]CC(=O)O", "bond_dissociation_enthalpy_kcal_per_mol": 94.4}
{"substituent": "methoxymethyl", "molecule": "COCNC(=O)NCC(=O)O", "product": "COCN[C]=O + [NH]CC(=O)O", "bond_dissociation_enthalpy_kcal_per_mol": 95.7}
{"substituent": "2-furyl", "molecule": "O=C(O)CNC(=O)Nc1ccco1", "product": "[NH]CC(=O)O + O=[C]Nc1ccco1", "bond_dissociation_enthalpy_kcal_per_mol": 95.8}
{"substituent": "cyanomethyl", "molecule": "N#CCNC(=O)NCC(=O)O", "product": "N#CCN[C]=O + [NH]CC(=O)O", "bond_dissociation_enthalpy_kcal_per_mol": 96.4}
{"substituent": "difluoromethyl", "molecule": "O=C(O)CNC(=O)NC(F)F", "product": "[NH]CC(=O)O + O=[C]NC(F)F", "bond_dissociation_enthalpy_kcal_per_mol": 96.7}

{"substituent": "isopropyl", "molecule": "CC(C)c1cncc(-c2ccccc2)c1", "product": "CC(C)c1[c]c(-c2ccccc2)cnc1 + [H]", "bond_dissociation_enthalpy_kcal_per_mol": 111.3}
{"substituent": "H", "molecule": "c1ccc(-c2cccnc2)cc1 (3-phenylpyridine)", "product": "[c]1ccncc1-c1ccccc1 + [H]", "bond_dissociation_enthalpy_kcal_per_mol": 112.0}
{"substituent": "hydroxymethyl", "molecule": "OCc1cncc(-c2ccccc2)c1", "product": "OCc1[c]c(-c2ccccc2)cnc1 + [H]", "bond_dissociation_enthalpy_kcal_per_mol": 112.7}
{"substituent": "methoxycarbonyl", "molecule": "COC(=O)c1cncc(-c2ccccc2)c1", "product": "COC(=O)c1[c]c(-c2ccccc2)cnc1 + [H]", "bond_dissociation_enthalpy_kcal_per_mol": 113.4}
{"substituent": "cyano", "molecule": "N#Cc1cncc(-c2ccccc2)c1", "product": "N#Cc1[c]c(-c2ccccc2)cnc1 + [H]", "bond_dissociation_enthalpy_kcal_per_mol": 113.9}

{"substituent": "4-chlorophenyl", "molecule": "Clc1ccc(CC=C=Cc2ccncc2)cc1", "product": "Clc1ccc(CC=C=[C]c2ccncc2)cc1 + [H]", "bond_dissociation_enthalpy_kcal_per_mol": 86.1}
{"substituent": "dimethylphosphino", "molecule": "CP(C)CC=C=Cc1ccncc1", "product": "CP(C)CC=C=[C]c1ccncc1 + [H]", "bond_dissociation_enthalpy_kcal_per_mol": 86.2}
{"substituent": "H", "molecule": "CC=C=Cc1ccncc1", "product": "CC=C=[C]c1ccncc1 + [H]", "bond_dissociation_enthalpy_kcal_per_mol": 86.8}
{"substituent": "isopropenyl", "molecule": "C=C(C)CC=C=Cc1ccncc1", "product": "C=C(C)CC=C=[C]c1ccncc1 + [H]", "bond_dissociation_enthalpy_kcal_per_mol": 87.1}
{"substituent": "cyclopropyl", "molecule": "C(=CCC1CC1)=Cc1ccncc1", "product": "[C](=C=CCC1CC1)c1ccncc1 + [H]", "bond_dissociation_enthalpy_kcal_per_mol": 87.3}